Acidities, computed (isolated molecules, 298.15 K, from a machine-learned potential, ±0.6 kcal/mol):

CC(C)(C)c1cnc(O)nc1:

ion formed: atom; deprotonation enthalpy (kcal/mol)
CC(C)(C)c1cnc([O-])nc1: O; 344.0

CC(C)(C)c1cnc(S(C)(=O)=O)nc1:

[CH2-]S(=O)(=O)c1ncc(C(C)(C)C)cn1: C; 364.4